Deprotonation enthalpies (computed, isolated molecules, 298.15 K, ±0.019 eV)

**COCOC(=O)NCF**

ion formed: atom | deprotonation enthalpy (eV)
- COCOC(=O)[N-]CF: N | 15.198

**C#CC(O)CC**

- C#CC([O-])CC: O | 15.969
- [C-]#CC(O)CC: C | 16.095

**Oc1n[nH]nc1F**

- Oc1n[n-]nc1F: N | 14.681
- [O-]c1n[nH]nc1F: O | 14.709